# Geometry and vibrations (calculated, gas phase, Å, at the energy minimum)

## C=C(/C=N/O)c1cnc(OC)c(NC=O)c1, C10H11N3O3

27
C=C(/C=N/O)c1cnc(OC)c(NC=O)c1 C10H11N3O3
C 0.4382 -0.5489 0.2426
C -0.0273 1.5347 -0.8388
C 0.8045 0.7792 -0.0330
H -2.7943 0.4678 -3.3481
C 2.4094 1.2069 1.9022
H -1.2738 -4.2647 0.5293
C -1.4822 -0.1809 -1.1320
N 1.6192 0.6222 2.7193
H 3.3603 1.6054 2.2480
H 2.6798 2.1972 -1.3488
C -3.3799 0.1469 -2.4901
H 3.7781 2.5261 0.1053
C -0.6585 -3.3553 0.5775
N -1.2155 -2.3433 -0.1440
C 2.0555 1.3668 0.4939
C -0.7214 -1.0461 -0.3163
H -2.0807 -2.5373 -0.6203
C 2.8824 2.0724 -0.2955
H -4.2314 -0.4454 -2.8065
O -2.6097 -0.7161 -1.6540
N -1.1605 1.0611 -1.3882
H -3.7050 1.0243 -1.9369
H 1.0432 -1.1783 0.8723
H 0.2050 2.5702 -1.0481
H 1.5147 0.1254 4.5064
O 0.3771 -3.2983 1.2028
O 2.1727 0.6076 4.0008

Harmonic vibrations (cm^-1): 26, 54, 69, 96, 121, 144, 154, 170, 184, 198, 221, 258, 282, 317, 335, 361, 414, 421, 479, 504, 516, 560, 598, 624, 640, 676, 711, 735, 773, 781, 877, 921, 932, 953, 961, 965, 998, 1005, 1024, 1060, 1132, 1154, 1187, 1210, 1216, 1281, 1285, 1303, 1342, 1378, 1422, 1430, 1441, 1466, 1482, 1493, 1506, 1512, 1565, 1634, 1645, 1653, 1678, 1767, 2997, 3060, 3123, 3142, 3152, 3172, 3185, 3248, 3260, 3623, 3839
Zero-point energy: 544.9 kJ/mol
Entropy at 298.15 K (vibrations below 60 cm^-1 counted as 60): 519.8 J/(mol K)
Rotational constants (GHz): 0.699, 0.365, 0.266

## C=C(/C=N/O)n1cc2c(O)ccc([Si](C)(C)CNC(C)=O)c2n1, C15H20N4O3Si

43
C=C(/C=N/O)n1cc2c(O)ccc([Si](C)(C)CNC(C)=O)c2n1 C15H20N4O3Si
C -0.8233 -3.2419 -2.6544
N 2.8413 2.5767 1.9182
C -1.4846 -0.5976 -1.3123
H 1.0801 -0.6545 -3.3559
H 1.7026 -0.2485 -1.7544
C -2.7404 -0.7002 -1.8689
H -2.0816 3.4681 0.8400
H -4.7328 0.1113 -2.1706
C 0.1750 3.4653 2.5813
H 2.0863 2.2996 0.0173
O -4.4807 2.3701 -0.7248
H 0.9400 3.9865 3.1330
C -3.5625 1.3928 -0.9441
H 0.8815 -0.7512 0.8896
H -0.8513 3.5345 2.9076
C 1.3364 -1.0642 -2.3783
C 0.3802 -2.6469 0.0532
H -5.2923 2.1444 -1.1864
H -1.6710 -3.7409 -2.1831
H 1.0492 -3.4852 -0.1591
H -0.4905 -3.0823 0.5566
O 4.0714 2.4044 1.2933
H 3.7126 -1.1629 2.5290
O 2.2691 -3.3743 1.9588
N -0.4601 2.1031 0.7123
H -1.1467 -2.8665 -3.6260
N -0.1583 0.9253 0.1239
H 2.4540 -1.3681 3.7390
C 1.8952 2.5152 1.0631
C 2.6376 -1.1290 2.6939
H 2.2742 -0.1255 2.4822
H 2.1490 -1.7804 -2.5091
N 1.0867 -1.7378 0.9354
H -0.0518 -3.9932 -2.8297
C -1.2825 0.5765 -0.5270
C 0.5189 2.7325 1.5194
Si -0.1416 -1.8756 -1.5824
C -3.7723 0.2705 -1.6965
C -2.2954 1.5579 -0.3374
C 1.9873 -2.1913 1.8394
H 4.6881 2.4153 2.0293
C -1.7182 2.5289 0.4660
H -2.9786 -1.5610 -2.4811

Harmonic vibrations (cm^-1): 8, 30, 44, 49, 52, 53, 65, 86, 92, 104, 141, 144, 150, 164, 176, 180, 188, 199, 208, 216, 223, 242, 270, 290, 310, 351, 367, 377, 390, 400, 432, 444, 509, 548, 555, 559, 564, 596, 613, 626, 643, 654, 659, 673, 696, 715, 724, 733, 742, 770, 775, 794, 808, 819, 824, 857, 865, 910, 940, 945, 955, 988, 998, 1003, 1006, 1016, 1060, 1071, 1122, 1132, 1134, 1233, 1236, 1243, 1263, 1284, 1288, 1291, 1296, 1310, 1329, 1346, 1389, 1405, 1414, 1425, 1436, 1459, 1461, 1465, 1469, 1472, 1482, 1483, 1497, 1514, 1557, 1577, 1612, 1663, 1676, 1695, 1734, 3000, 3029, 3029, 3054, 3060, 3112, 3113, 3114, 3119, 3138, 3143, 3157, 3165, 3176, 3180, 3279, 3284, 3557, 3828, 3835
Zero-point energy: 887.8 kJ/mol
Entropy at 298.15 K (vibrations below 60 cm^-1 counted as 60): 708.9 J/(mol K)
Rotational constants (GHz): 0.254, 0.209, 0.133